**Computed enthalpies of homolysis of C#CCS(=O)(=O)c1nc([Si](C)(C)CF)no1 (isolated molecules, 298.15 K, ±0.03 eV)**

bond	radicals formed	enthalpy of homolysis (eV)
C-H	[C]#CCS(=O)(=O)c1nc([Si](C)(C)CF)no1 + hydrogen atom, [H]	5.828
C-C	[C]#C + [CH2]S(=O)(=O)c1nc([Si](C)(C)CF)no1	5.427
C-Si	C#CCS(=O)(=O)c1n[c]no1 + C[Si](C)CF	4.911
C-F	C#CCS(=O)(=O)c1nc([Si]([CH2])(C)C)no1 + fluorine atom, [F]	4.512
C-H	C#CCS(=O)(=O)c1nc([Si]([CH2])(C)CF)no1 + hydrogen atom, [H]	4.405
C-H	C#CCS(=O)(=O)c1nc([Si](C)(C)[CH]F)no1 + hydrogen atom, [H]	4.113
C-Si	C#CCS(=O)(=O)c1nc([Si](C)CF)no1 + methyl radical, [CH3]	4.027
C-H	C#C[CH]S(=O)(=O)c1nc([Si](C)(C)CF)no1 + hydrogen atom, [H]	3.970
C-Si	C#CCS(=O)(=O)c1nc([Si](C)C)no1 + [CH2]F	3.728
C-S	C#CC[S](=O)=O + C[Si](C)(CF)c1n[c]on1	3.375
C-S	C#C[CH2] + C[Si](C)(CF)c1noc([S](=O)=O)n1	2.624